Computed vibrations (isolated molecules, harmonic):

C=C[C@@H]1N[C@H]1c1ccc(F)cc1, C10H10FN

Frequencies (harmonic, cm-1): 47, 55, 69, 142, 199, 255, 291, 360, 413, 424, 432, 529, 546, 594, 640, 648, 726, 767, 827, 837, 843, 869, 888, 924, 958, 970, 986, 1012, 1029, 1034, 1084, 1108, 1115, 1146, 1172, 1195, 1232, 1262, 1276, 1318, 1323, 1328, 1377, 1435, 1461, 1479, 1556, 1644, 1661, 1692, 3139, 3146, 3148, 3163, 3178, 3198, 3216, 3216, 3241, 3521
Zero-point energy: 462.6 kJ/mol
Entropy at 298.15 K (vibrations below 60 cm^-1 counted as 60): 426.6 J/(mol K)
Rotational constants (GHz): 3.424, 0.404, 0.381

C=C[C@@H]1N[C@@H]1c1ccco1, C8H9NO

Frequencies (harmonic, cm-1): 47, 74, 112, 182, 242, 308, 377, 434, 530, 611, 644, 677, 740, 756, 831, 852, 869, 882, 899, 932, 943, 962, 981, 1018, 1023, 1044, 1102, 1134, 1168, 1181, 1223, 1240, 1256, 1271, 1313, 1379, 1401, 1459, 1490, 1553, 1653, 1695, 3140, 3146, 3150, 3182, 3242, 3261, 3277, 3293, 3533
Zero-point energy: 405.0 kJ/mol
Entropy at 298.15 K (vibrations below 60 cm^-1 counted as 60): 391.1 J/(mol K)
Rotational constants (GHz): 2.547, 0.893, 0.805

C=CC[C@@H]1N[C@@H]1B(O)O, C5H10BNO2

Frequencies (harmonic, cm-1): 47, 73, 89, 150, 178, 246, 344, 383, 425, 461, 526, 576, 636, 674, 742, 781, 796, 922, 932, 937, 943, 965, 1009, 1024, 1029, 1072, 1100, 1136, 1159, 1216, 1251, 1296, 1302, 1317, 1330, 1428, 1454, 1463, 1484, 1492, 1695, 3040, 3086, 3136, 3140, 3148, 3153, 3236, 3532, 3741, 3858
Zero-point energy: 413.6 kJ/mol
Entropy at 298.15 K (vibrations below 60 cm^-1 counted as 60): 404.0 J/(mol K)
Rotational constants (GHz): 2.318, 1.063, 0.874

C=CC[C@@H]1N[C@H]1B(O)O, C5H10BNO2

Frequencies (harmonic, cm-1): 49, 63, 94, 128, 156, 238, 296, 391, 414, 468, 511, 514, 569, 638, 696, 772, 850, 876, 934, 936, 954, 1005, 1026, 1028, 1029, 1044, 1097, 1158, 1168, 1227, 1267, 1294, 1306, 1310, 1326, 1415, 1428, 1457, 1476, 1481, 1694, 3032, 3082, 3128, 3141, 3141, 3159, 3234, 3502, 3865, 3894
Zero-point energy: 412.5 kJ/mol
Entropy at 298.15 K (vibrations below 60 cm^-1 counted as 60): 410.4 J/(mol K)
Rotational constants (GHz): 4.252, 0.672, 0.655

C=CC[C@@H]1N[C@H]1Br, C5H8BrN

Frequencies (harmonic, cm-1): 58, 84, 142, 203, 275, 335, 404, 487, 647, 677, 800, 887, 924, 940, 953, 1014, 1026, 1033, 1104, 1132, 1170, 1208, 1265, 1278, 1294, 1311, 1329, 1454, 1462, 1478, 1694, 3037, 3088, 3143, 3156, 3160, 3196, 3237, 3526
Zero-point energy: 320.7 kJ/mol
Entropy at 298.15 K (vibrations below 60 cm^-1 counted as 60): 376.9 J/(mol K)
Rotational constants (GHz): 6.948, 0.599, 0.582

C=CC[C@@H]1N[C@@H]1C, C6H11N

Frequencies (harmonic, cm-1): 63, 88, 147, 201, 249, 370, 393, 470, 514, 641, 771, 846, 886, 926, 935, 954, 987, 1015, 1031, 1048, 1096, 1139, 1171, 1205, 1257, 1276, 1290, 1308, 1325, 1404, 1435, 1457, 1475, 1480, 1501, 1514, 1694, 3040, 3045, 3093, 3111, 3124, 3134, 3141, 3148, 3156, 3234, 3526
Zero-point energy: 420.6 kJ/mol
Entropy at 298.15 K (vibrations below 60 cm^-1 counted as 60): 366.4 J/(mol K)
Rotational constants (GHz): 6.910, 1.335, 1.228